**Geometry, computed (gas phase, Å, at the energy minimum)**

23
C8H11N3O
N -1.5924 -0.7033 2.2929
H -2.5713 -2.2733 2.1739
H 0.7963 1.1758 2.6652
C -0.1441 -0.2191 0.3466
H 1.8560 0.3036 0.9425
C -0.7141 0.0117 1.6906
N 1.5271 -0.6393 -3.4965
H -0.0853 2.5163 0.8838
H 2.5126 -0.8388 -3.5223
H 2.8373 0.0125 -1.2798
H -1.0117 -1.0289 -2.8384
H -1.5282 2.5984 1.6190
C -0.9321 -0.5981 -0.7444
C -0.3804 -0.7466 -2.0058
C -0.2736 1.2344 2.4613
N -0.5355 2.5034 1.7904
H -1.9865 -0.7758 -0.6016
H 1.0103 -1.2297 -4.1257
C 1.2167 0.0064 0.1226
O -1.9799 -1.8374 1.5568
H -0.7850 1.2259 3.4210
C 1.7789 -0.1600 -1.1342
C 0.9849 -0.5380 -2.2180

Structure: NC/C(=N/O)c1ccc(N)cc1

23
C8H11N3O
C -1.0705 -0.4115 0.1884
H 2.8460 3.1141 -1.1212
H -1.5149 -4.1342 1.4594
H -1.4308 1.5470 -1.5251
H -1.8957 0.2620 0.0050
C -0.5628 2.1564 -1.2891
H -0.2002 2.5745 -2.2252
C 0.9933 -2.1804 0.7011
C -0.3200 -2.5578 1.0040
H -0.1838 3.8695 -0.2760
N -0.5818 -3.7873 1.6040
C 0.2355 -0.0299 -0.1219
H 0.1085 -4.4961 1.4227
H -2.3693 -1.9208 0.9814
N -0.9807 3.2657 -0.4319
H -1.2587 2.9161 0.4764
C 1.2632 -0.9425 0.1498
H 1.8038 -2.8701 0.8992
H 2.2811 -0.6676 -0.0841
C -1.3475 -1.6532 0.7456
O 1.9037 2.9641 -1.2193
N 1.7521 1.6874 -0.6421
C 0.5295 1.2948 -0.7011

Structure: NC/C(=N\O)c1ccc(N)cc1